## Computed electron affinities of radicals (gas phase, 298.15 K, ±0.5 kcal/mol)

radical,anion,electron affinity (kcal/mol)
[CH2]C(=O)OC=COCC(=C)SC,C=C(COC=COC([CH2-])=O)SC,49.6